Reaction thermochemistry, computed (isolated molecules, 298.15 K, ±3 kJ/mol)

reaction                                                                           heat of reaction (kJ/mol)  ΔG (kJ/mol)  log10 K
CNC(=O)NCNC(C)=O + O ⇌ CC(=O)O + CNC(=O)NCN                                        30                         25           -4.3
CNC(=O)NCNC(C)=O + ClCl ⇌ CNC(=O)NCNC(=O)CCl + Cl                                  -110                       -104         18.3
CNC(=O)NCNC(C)=O + ClCl ⇌ CC(=O)NCNC(=O)NCCl + Cl                                  -128                       -123         21.5
CNC(=O)NCNC(C)=O + C ⇌ CC + CNC(=O)NCNC=O                                          38                         37           -6.6
O=C(O)c1csc(C(F)(F)F)n1 + CN ⇌ CNC(=O)c1csc(C(F)(F)F)n1 + O                        -48                        -47          8.2
O=C(O)c1csc(C(F)(F)F)n1 + C ⇌ Cc1csc(C(F)(F)F)n1 + O=CO                            23                         13           -2.2
O=C(O)c1csc(C(F)(F)F)n1 + O[N+](=O)[O-] ⇌ O=C(O)c1nc(C(F)(F)F)sc1[N+](=O)[O-] + O  -51                        -47          8.3
O=C(O)c1csc(C(F)(F)F)n1 + ClCl ⇌ O=C(O)c1nc(C(F)(F)F)sc1Cl + Cl                    -90                        -88          15.4
O=C1CCC(F)CC1CO + CO ⇌ COC1(O)CCC(F)CC1CO                                          -45                        12           -2.1
O=C1CCC(F)CC1CO ⇌ C=C1CC(F)CCC1=O + O                                              46                         -3           0.6
O=C1CCC(F)CC1CO + O ⇌ OCC1CC(F)CCC1(O)O                                            -31                        19           -3.3
O=C1CCC(F)CC1CO + C ⇌ CC1CC(F)CCC1=O + CO                                          32                         22           -3.8
FC(F)(F)CSCC(F)(F)F + OO ⇌ O=S(CC(F)(F)F)CC(F)(F)F + O                             -185                       -181         31.8
FC(F)(F)CSCC(F)(F)F + ClCl ⇌ FC(F)(F)CSC(Cl)C(F)(F)F + Cl                          -93                        -92          16.1
FC(F)(F)CSCC(F)(F)F + C ⇌ CCSCC(F)(F)F + FC(F)F                                    28                         16           -2.9
FC(F)(F)CSCC(F)(F)F + C ⇌ CC(F)(F)F + CSCC(F)(F)F                                  -4                         -15          2.6
CC(C)(C)c1ccnc(CO)n1 + ClCl ⇌ CC(C)(C)c1ccnc(C(O)Cl)n1 + Cl                        -133                       -129         22.5
CC(C)(C)c1ccnc(CO)n1 + O[N+](=O)[O-] ⇌ CC(C)(C)c1cc([N+](=O)[O-])nc(CO)n1 + O      -112                       -107         18.7
CC(C)(C)c1ccnc(CO)n1 + C ⇌ CO + Cc1nccc(C(C)(C)C)n1                                27                         16           -2.8
Cc1ccc(C2COCO2)cc1 + ClCl ⇌ Cc1ccc(C2COC(Cl)O2)cc1 + Cl                            -154                       -149         26.1
Cc1ccc(C2COCO2)cc1 + O[N+](=O)[O-] ⇌ Cc1ccc(C2COCO2)cc1[N+](=O)[O-] + O            -120                       -110         19.3
Cc1ccc(C2COCO2)cc1 + ClCl ⇌ ClCc1ccc(C2COCO2)cc1 + Cl                              -114                       -110         19.2
Cc1ccc(C2COCO2)cc1 + O[N+](=O)[O-] ⇌ Cc1ccc(C2COCO2)c([N+](=O)[O-])c1 + O          -125                       -116         20.3